Computed reaction energies (isolated molecules, 298.15 K, machine-learned potential, ±0.03 eV)

reaction: ΔH (eV), ΔG (eV)
CC(C)(C)c1ncccc1Br + Cl = CC(C)(C)c1ncccc1Cl + Br: 0.021, 0.020
CC(C)(C)c1ncccc1Br + C = CC(C)C + Cc1ncccc1Br: -0.039, -0.142
CC(C)(C)c1ncccc1Br + ClCl = CC(C)(C)c1nccc(Cl)c1Br + Cl: -1.159, -1.129
CC(C)(C)c1ncccc1Br + O[N+](=O)[O-] = CC(C)(C)c1ncc([N+](=O)[O-])cc1Br + O: -1.194, -1.135